## Computed interaction energies (isolated molecules, molecules kept rigid in the shapes that they have in contact, zero with the same shapes far apart, ±0.004 eV)

### NC/C=C/O and acetamide (CC(N)=O), H···O

distance (Å)	interaction energy (eV)
1.38	-0.189
1.58	-0.459
1.78	-0.517
1.98	-0.486
2.18	-0.424
2.48	-0.323
2.78	-0.240
3.28	-0.144
3.78	-0.089
4.78	-0.039
5.78	-0.020
7.78	-0.008

### P/C=C/CCl and ethanol (CCO), P···H

distance (Å)	interaction energy (eV)
2.15	-0.120
2.35	-0.202
2.55	-0.221
2.75	-0.211
2.95	-0.188
3.25	-0.147
3.55	-0.112
4.05	-0.069
4.55	-0.044
5.55	-0.020
6.55	-0.009
8.55	-0.003

### CS/C=N/O and bromomethane (CBr), H···Br

distance (Å)	interaction energy (eV)
2.13	-0.063
2.33	-0.171
2.53	-0.195
2.73	-0.182
2.93	-0.157
3.23	-0.118
3.53	-0.085
4.03	-0.049
4.53	-0.029
5.53	-0.011
6.53	-0.005
8.53	-0.001

### O=C(O)CC[SiH3] and furan (c1ccoc1), H···O

distance (Å)	interaction energy (eV)
1.47	-0.053
1.67	-0.266
1.87	-0.310
2.07	-0.288
2.27	-0.245
2.57	-0.179
2.87	-0.127
3.37	-0.072
3.87	-0.042
4.87	-0.017
5.87	-0.008
7.87	-0.002

### hydrogen sulfide (S) and chlorine (ClCl), S···Cl

distance (Å)	interaction energy (eV)
2.77	-0.049
2.97	-0.104
3.17	-0.116
3.37	-0.109
3.57	-0.094
3.87	-0.069
4.17	-0.049
4.67	-0.028
5.17	-0.015
6.17	-0.004
7.17	-0.001
9.17	0.000

### chloromethane (CCl) and urea (NC(N)=O), Cl···H

distance (Å)	interaction energy (eV)
2.10	-0.095
2.30	-0.225
2.50	-0.253
2.70	-0.238
2.90	-0.208
3.20	-0.159
3.50	-0.120
4.00	-0.075
4.50	-0.049
5.50	-0.024
6.50	-0.013
8.50	-0.006